Effects of one substituent (computed, isolated molecules, 298.15 K, from a machine-learned potential, ±0.6 kcal/mol):

**Bond dissociation enthalpy**

| substituent | molecule | product | bond dissociation enthalpy (kcal/mol) |
| --- | --- | --- | --- |
| 4-methylphenyl | Cc1ccc(PCP(C)C)cc1 | Cc1ccc([PH])cc1 + [CH2]P(C)C | 64.2 |
| H | CP(C)CP | [CH2]P(C)C + [PH2] | 67.0 |
| cyclobutyl | CP(C)CPC1CCC1 | [CH2]P(C)C + [PH]C1CCC1 | 68.4 |
| 4-nitrophenyl | CP(C)CPc1ccc([N+](=O)[O-])cc1 | [CH2]P(C)C + O=[N+]([O-])c1ccc([PH])cc1 | 64.7 |
| hydroxymethyl | CP(C)CPCO | [CH2]P(C)C + OC[PH] | 70.8 |

**Imine formation with methylamine with CN**

| substituent | molecule | product | reaction enthalpy (kcal/mol) |
| --- | --- | --- | --- |
| dihydroxyboryl | CSC(=O)C(=O)B(O)O | CN=C(B(O)O)C(=O)SC + O | -6.0 |
| 4-cyanophenyl | CSC(=O)C(=O)c1ccc(C#N)cc1 | CN=C(C(=O)SC)c1ccc(C#N)cc1 + O | -4.4 |
| carboxy | CSC(=O)C(=O)C(=O)O | CN=C(C(=O)O)C(=O)SC + O | -10.1 |
| ethyl | CCC(=O)C(=O)SC | CCC(=NC)C(=O)SC + O | -3.3 |
| H | CSC(=O)C=O | CN=CC(=O)SC + O | -8.3 |